**Conformers (computed, gas phase, atoms numbered as in the SMILES, hydrogens last, machine-learned potential, ±0.4 kJ/mol)**

**CO[C@@H](CO)CC(F)(F)F**

conformer,shape,ΔE (kJ/mol)
1,C1-O2-C3-C4 157°; O2-C3-C4-O5 -60°; C3-C4-O5-H17 52°; O2-C3-C6-C7 154°; C3-C6-C7-F8 179°,0.00
2,C1-O2-C3-C4 89°; O2-C3-C4-O5 58°; C3-C4-O5-H17 -51°; O2-C3-C6-C7 76°; C3-C6-C7-F8 177°,0.93
3,C1-O2-C3-C4 166°; O2-C3-C4-O5 -64°; C3-C4-O5-H17 56°; O2-C3-C6-C7 -58°; C3-C6-C7-F8 -61°,6.04
4,C1-O2-C3-C4 92°; O2-C3-C4-O5 -175°; C3-C4-O5-H17 179°; O2-C3-C6-C7 75°; C3-C6-C7-F8 -65°,7.43
5,C1-O2-C3-C4 74°; O2-C3-C4-O5 67°; C3-C4-O5-H17 86°; O2-C3-C6-C7 178°; C3-C6-C7-F8 -170°,9.06

**CO[C@@H](CO)CCC#N**

conformer,shape,ΔE (kJ/mol)
1,C1-O2-C3-C4 78°; O2-C3-C4-O5 55°; C3-C4-O5-H16 -46°; O2-C3-C6-C7 59°; C3-C6-C7-C8 177°,0.00
2,C1-O2-C3-C4 162°; O2-C3-C4-O5 -60°; C3-C4-O5-H16 52°; O2-C3-C6-C7 -53°; C3-C6-C7-C8 172°,0.57
3,C1-O2-C3-C4 75°; O2-C3-C4-O5 175°; C3-C4-O5-H16 -100°; O2-C3-C6-C7 -61°; C3-C6-C7-C8 -79°,2.12
4,C1-O2-C3-C4 163°; O2-C3-C4-O5 53°; C3-C4-O5-H16 -53°; O2-C3-C6-C7 -55°; C3-C6-C7-C8 72°,2.95
5,C1-O2-C3-C4 72°; O2-C3-C4-O5 66°; C3-C4-O5-H16 -173°; O2-C3-C6-C7 59°; C3-C6-C7-C8 61°,4.62

**CO[C@@H](CO)COC(F)(F)F**

conformer,shape,ΔE (kJ/mol)
1,C1-O2-C3-C4 149°; O2-C3-C4-O5 -57°; C3-C4-O5-H18 50°; O2-C3-C6-O7 72°; C3-C6-O7-C8 -175°,0.00
2,C1-O2-C3-C4 166°; O2-C3-C4-O5 -61°; C3-C4-O5-H18 56°; O2-C3-C6-O7 -62°; C3-C6-O7-C8 174°,1.94
3,C1-O2-C3-C4 173°; O2-C3-C4-O5 63°; C3-C4-O5-H18 -59°; O2-C3-C6-O7 81°; C3-C6-O7-C8 100°,3.71
4,C1-O2-C3-C4 171°; O2-C3-C4-O5 -177°; C3-C4-O5-H18 -173°; O2-C3-C6-O7 -59°; C3-C6-O7-C8 176°,6.59
5,C1-O2-C3-C4 161°; O2-C3-C4-O5 -176°; C3-C4-O5-H18 178°; O2-C3-C6-O7 78°; C3-C6-O7-C8 -179°,7.43